# Electron affinities of radicals, calculated (gas phase, 298.15 K, ±0.6 kcal/mol)

| radical | anion | electron affinity (kcal/mol) |
| --- | --- | --- |
| C#Cc1cccc(C(=O)N[CH]C(N)=O)c1 | C#Cc1cccc(C(=O)N[CH-]C(N)=O)c1 | 41.2 |
| C#Cc1cccc(C(=O)[N]CC(C)(C)C)c1 | C#Cc1cccc(C(=O)[N-]CC(C)(C)C)c1 | 70.8 |
| [C]#Cc1cccc(C(=O)NCC(C)(C)C)c1 | [C-]#Cc1cccc(C(=O)NCC(C)(C)C)c1 | 78.9 |
| C#Cc1cccc(C(=O)NCC([NH])=O)c1 | C#Cc1cccc(C(=O)NCC([NH-])=O)c1 | 81.4 |
| [C]#Cc1cccc(C(=O)NCC(F)(F)F)c1 | [C-]#Cc1cccc(C(=O)NCC(F)(F)F)c1 | 82.0 |
| C#Cc1cccc(C(=O)[N]CC(N)=O)c1 | C#Cc1cccc(C(=O)[N-]CC(N)=O)c1 | 82.7 |
| C#Cc1cccc(C(=O)[N]CC(F)(F)F)c1 | C#Cc1cccc(C(=O)[N-]CC(F)(F)F)c1 | 82.8 |
| [C]#Cc1cccc(C(=O)NCC(N)=O)c1 | [C-]#Cc1cccc(C(=O)NCC(N)=O)c1 | 83.0 |